Reaction thermochemistry, computed (isolated molecules, 298.15 K, ±3 kJ/mol)

reaction	type	reaction enthalpy (kJ/mol)
COC1CCC1CN + ClCl = COC1CC(Cl)C1CN + Cl	chlorination of a saturated carbon	-132